## Enthalpies of homolysis, computed (gas phase, 298.15 K, machine-learned potential, ±2 kJ/mol)

### COC(=O)c1cccc(C(=O)NCC(F)(F)F)c1

bond: radicals formed, enthalpy of homolysis (kJ/mol)
C-O: [CH3] + [O]C(=O)c1cccc(C(=O)NCC(F)(F)F)c1, 371
C-C: [CH2]NC(=O)c1cccc(C(=O)OC)c1 + F[C](F)F, 385
C-H: COC(=O)c1cccc(C(=O)N[CH]C(F)(F)F)c1 + [H], 395
C-N: COC(=O)c1cccc(C([NH])=O)c1 + [CH2]C(F)(F)F, 401
C-N: COC(=O)c1cccc([C]=O)c1 + [NH]CC(F)(F)F, 408
C-H: [CH2]OC(=O)c1cccc(C(=O)NCC(F)(F)F)c1 + [H], 416
C-O: C[O] + O=[C]c1cccc(C(=O)NCC(F)(F)F)c1, 424
C-C: COC(=O)c1c[c]ccc1 + O=[C]NCC(F)(F)F, 430
N-H: COC(=O)c1cccc(C(=O)[N]CC(F)(F)F)c1 + [H], 452
C-C: CO[C]=O + O=C(NCC(F)(F)F)c1c[c]ccc1, 453
C-H: COC(=O)c1cc[c]c(C(=O)NCC(F)(F)F)c1 + [H], 467
C-H: COC(=O)c1[c]c(C(=O)NCC(F)(F)F)ccc1 + [H], 468
C-H: COC(=O)c1c[c]cc(C(=O)NCC(F)(F)F)c1 + [H], 474
C-H: COC(=O)c1[c]ccc(C(=O)NCC(F)(F)F)c1 + [H], 477
C-F: COC(=O)c1cccc(C(=O)NC[C](F)F)c1 + [F], 535

### CSCC(=O)C=CC[N+](=O)[O-]

C-N: [CH2]C=CC(=O)CSC + O=[N+][O-], 174
C-S: C[S] + [CH2]C(=O)C=CC[N+](=O)[O-], 282
C-S: [CH3] + O=C(C=CC[N+](=O)[O-])C[S], 316
C-C: [CH2]SC + O=[C]C=CC[N+](=O)[O-], 325
C-H: CSCC(=O)C=C[CH][N+](=O)[O-] + [H], 345
C-H: CS[CH]C(=O)C=CC[N+](=O)[O-] + [H], 355
C-H: [CH2]SCC(=O)C=CC[N+](=O)[O-] + [H], 396
C-C: CSC[C]=O + [CH]=CC[N+](=O)[O-], 405
C-C: [CH]=CC(=O)CSC + [CH2][N+](=O)[O-], 419
C-H: CSCC(=O)[C]=CC[N+](=O)[O-] + [H], 459
C-H: CSCC(=O)C=[C]C[N+](=O)[O-] + [H], 460

### Oc1cnco1

O-H: [O]c1cnco1 + [H], 291
C-O: [OH] + [c]1cnco1, 494
C-H: Oc1cn[c]o1 + [H], 497
C-H: Oc1[c]nco1 + [H], 504

### ONc1[nH]nnc1Cl

N-O: [OH] + [NH]c1[nH]nnc1Cl, 181
N-H: O[N]c1[nH]nnc1Cl + [H], 306
O-H: [O]Nc1[nH]nnc1Cl + [H], 308
N-H: ONC1=C(Cl)N=N[N]1 + [H], 374
C-N: [NH]O + Clc1[c][nH]nn1, 386
C-Cl: ONc1[c]nn[nH]1 + [Cl], 425

### O=CC1CN1Cc1ccccc1

C-N: O=CC1C[N]1 + [CH2]c1ccccc1, 286
C-H: O=CC1CN1[CH]c1ccccc1 + [H], 353
C-C: [CH]=O + [CH]1CN1Cc1ccccc1, 378
C-H: O=[C]C1CN1Cc1ccccc1 + [H], 380
C-H: O=C[C]1CN1Cc1ccccc1 + [H], 411
C-C: [CH2]N1CC1C=O + [c]1ccccc1, 415
C-H: O=CC1[CH]N1Cc1ccccc1 + [H], 437
C-H: O=CC1CN1Cc1c[c]ccc1 + [H], 471
C-H: O=CC1CN1Cc1[c]cccc1 + [H], 471
C-H: O=CC1CN1Cc1cc[c]cc1 + [H], 472

### C#CCC=CP(=O)(O)O

C-H: C#C[CH]C=CP(=O)(O)O + [H], 332
C-C: C#C[CH2] + [CH]=CP(=O)(O)O, 379
C-P: [CH]=CCC#C + O=[P](O)O, 434
C-H: C#CC[C]=CP(=O)(O)O + [H], 458
C-H: C#CCC=[C]P(=O)(O)O + [H], 460
C-C: [C]#C + [CH2]C=CP(=O)(O)O, 462
O-H: C#CCC=CP([O])(=O)O + [H], 480
O-P: C#CCC=C[P](=O)O + [OH], 504
C-H: [C]#CCC=CP(=O)(O)O + [H], 559

### ClC(Br)Cc1ccccc1

C-Br: Cl[CH]Cc1ccccc1 + [Br], 275
C-C: Cl[CH]Br + [CH2]c1ccccc1, 319
C-Cl: [Cl] + Br[CH]Cc1ccccc1, 337
C-H: ClC(Br)[CH]c1ccccc1 + [H], 375
C-H: Cl[C](Br)Cc1ccccc1 + [H], 400
C-C: [CH2]C(Cl)Br + [c]1ccccc1, 427
C-H: ClC(Br)Cc1[c]cccc1 + [H], 471
C-H: ClC(Br)Cc1c[c]ccc1 + [H], 472
C-H: ClC(Br)Cc1cc[c]cc1 + [H], 473